## Calculated reaction enthalpies from bond strengths (gas phase, 298.15 K, bond dissociation enthalpies in kJ/mol, ±1.8 kJ/mol)

Fn1cccc1 + Cl → Fn1cccc1Cl + [H][H]; broken C-H in Fn1cccc1 510.0, Cl-H in Cl 431.1; formed C-Cl in Fn1cccc1Cl 421.6, H-H in [H][H] 435.4; ΔH 941.1 - 857.0 = 84.1 kJ/mol